# Vibrations of N/C=C/C=C/C=C\Br, C6H8BrN, calculated (isolated molecules, harmonic)

Vibrational wavenumbers, cm⁻¹: 65, 68, 123, 154, 213, 292, 310, 407, 414, 470, 508, 611, 622, 704, 706, 831, 875, 924, 948, 1007, 1060, 1102, 1186, 1206, 1243, 1292, 1325, 1336, 1349, 1393, 1612, 1657, 1670, 1711, 3132, 3147, 3150, 3173, 3176, 3238, 3578, 3690
Zero-point energy: 79.6 kcal/mol
Entropy at 298.15 K (vibrations below 60 cm^-1 counted as 60): 405.1 J/(mol K)
Rotational constants (GHz): 5.160, 0.353, 0.330